# Electron affinities of radicals (computed, isolated molecules, 298.15 K, ±2 kJ/mol)

radical: anion; electron affinity (kJ/mol)
- C#Cc1ccc(NC([CH2])=O)nc1: C#Cc1ccc(NC([CH2-])=O)nc1; 215.0
- C#Cc1ccc(OC([CH2])=O)nc1: C#Cc1ccc(OC([CH2-])=O)nc1; 239.2
- C#Cc1ccc(OC([CH2])=O)cn1: C#Cc1ccc(OC([CH2-])=O)cn1; 246.3
- C#Cc1ccc([O])nc1: C#Cc1ccc([O-])nc1; 286.5
- C#Cc1ccc([N]C(C)=O)nc1: C#Cc1ccc([N-]C(C)=O)nc1; 298.9
- [C]#Cc1ccc(O)nc1: [C-]#Cc1ccc(O)nc1; 315.3
- [C]#Cc1ccc(NC(C)=O)nc1: [C-]#Cc1ccc(NC(C)=O)nc1; 321.7
- [C]#Cc1ccc(OC(C)=O)cn1: [C-]#Cc1ccc(OC(C)=O)cn1; 330.4
- [C]#Cc1ccc(OC(C)=O)nc1: [C-]#Cc1ccc(OC(C)=O)nc1; 341.3